Electron affinities of radicals (calculated, isolated molecules, 298.15 K, machine-learned potential, ±2 kJ/mol):

radical: anion; electron affinity (kJ/mol)
[CH2]S(=O)(=O)c1ncsn1: [CH2-]S(=O)(=O)c1ncsn1; 251.1